Computed enthalpies of isomers of C18H16 (isolated molecules, 298.15 K, from a machine-learned potential, ±0.3 kcal/mol):

isomer: ΔH relative to the lowest isomer listed (kcal/mol)
C#CC/C=C/c1cccc(Cc2ccccc2)c1: 0.0
C#CC/C=C\c1cccc(Cc2ccccc2)c1: 1.3